## Enthalpies of isomers (calculated, gas phase, 298.15 K)

### C10H8FNO4 (±0.7 kcal/mol)

isomer,relative enthalpy (kcal/mol)
O=C(CF)C(=O)Cc1ccc([N+](=O)[O-])cc1,15.3
O=C(Cc1ccc(F)cc1)C(=O)C[N+](=O)[O-],13.7
O=C(/C=C(\O)[N+](=O)[O-])Cc1ccc(F)cc1,11.9
O=C(/C=C/c1ccc([N+](=O)[O-])cc1)OCF,5.9
O=C(/C=C(\O)c1ccc([N+](=O)[O-])cc1)CF,5.6
O=C(/C=C(\O)F)Cc1ccc([N+](=O)[O-])cc1,0.0

### C15H11FO (±0.7 kcal/mol)

isomer,relative enthalpy (kcal/mol)
Fc1ccc(C#CCOc2ccccc2)cc1,45.7
Fc1ccc(C=C=COc2ccccc2)cc1,45.0
O=Cc1cccc(/C=C/c2ccc(F)cc2)c1,8.5
Fc1cc2ccc(Cc3ccccc3)cc2o1,4.8
Fc1ccc2cc(Cc3ccccc3)oc2c1,0.0

### C7H13F3NO3P (±0.2 kcal/mol)

isomer,relative enthalpy (kcal/mol)
C[P@@](COC(F)(F)F)N1COCC[C@@H]1O,3.3
C[P@@](COC(F)(F)F)N1COCC[C@H]1O,0.0

### C8H10O4 (±0.5 kcal/mol)

isomer,relative enthalpy (kcal/mol)
C=CCC(=O)OC(=O)C[C@@H]1CO1,41.9
COC(=O)COCc1ccco1,33.6
O=C(CCO)[C@@H](O)c1ccco1,28.9
C=C/C=C(\OC(C)=O)C(=O)CO,28.2
CC(=O)OC=C=CCCC(=O)O,25.3
CC#CCOC(=O)CCC(=O)O,24.6
O=C(O)[C@@H]1C[C@@H](C2CC2)C(=O)O1,8.6
C=C[C@@H]1C(=O)OC[C@H]1CC(=O)O,0.0